Calculated bonds broken and formed (gas phase, 298.15 K, bond dissociation enthalpies in kJ/mol, machine-learned potential, ±2 kJ/mol)

Cc1ccc(C2CC2)cc1 + CCl → C + Cc1ccc(C2CC2)c(Cl)c1; broken H-C in Cc1ccc(C2CC2)cc1 468.1, C-Cl in CCl 349.7; formed H-C in C 438.0, C-Cl in Cc1ccc(C2CC2)c(Cl)c1 402.1; ΔH 817.8 - 840.1 = -22.3 kJ/mol